Electron affinities of radicals (calculated, gas phase, 298.15 K, ±0.6 kcal/mol)

radical,anion,electron affinity (kcal/mol)
[CH2]C(=O)Nc1oc(C(C)(C)C)cc1C(F)(F)F,[CH2-]C(=O)Nc1oc(C(C)(C)C)cc1C(F)(F)F,51.4
CC(=O)[N]c1oc(C(C)(C)C)cc1C(F)(F)F,CC(=O)[N-]c1oc(C(C)(C)C)cc1C(F)(F)F,62.0